Conformers, computed (isolated molecules, atoms numbered as in the SMILES, hydrogens last, machine-learned potential, ±0.004 eV):

**CSc1cocc1C#N**

conformer: shape; relative energy (eV)
1: C1-S2-C3-C4 120°; 0.000
2: C1-S2-C3-C4 1°; 0.037

**CSc1cocc1C(=O)O**

conformer: shape | relative energy (eV)
1: C1-S2-C3-C4 -118°; C6-C7-C8-O9 172°; C7-C8-O10-H16 179° | 0.000
2: C1-S2-C3-C4 112°; C6-C7-C8-O9 5°; C7-C8-O10-H16 -179° | 0.050
3: C1-S2-C3-C4 -100°; C6-C7-C8-O9 8°; C7-C8-O10-H16 2° | 0.052
4: C1-S2-C3-C4 -112°; C6-C7-C8-O9 147°; C7-C8-O10-H16 -11° | 0.254

**CSc1cocc1Cc1ccccc1**

1: C1-S2-C3-C4 -95°; C6-C7-C8-C9 114°; C7-C8-C9-C10 125° | 0.000
2: C1-S2-C3-C4 109°; C6-C7-C8-C9 8°; C7-C8-C9-C10 -95° | 0.060
3: C1-S2-C3-C4 -97°; C6-C7-C8-C9 -97°; C7-C8-C9-C10 -108° | 0.095